Calculated geometry and vibrations of CCNC(=O)CC(C)C, C7H15NO (isolated molecules, Å, at the energy minimum)

24
C7H15NO
C 1.944 -1.493 -2.187
C 1.962 -2.032 -0.766
N 0.840 -1.559 0.024
C 0.846 -0.328 0.593
O 1.813 0.415 0.522
C -0.414 0.069 1.330
C -0.956 1.408 0.831
C -2.136 1.849 1.684
C -1.348 1.318 -0.639
H 1.989 -0.406 -2.171
H 2.801 -1.866 -2.747
H 1.036 -1.799 -2.707
H 1.935 -3.121 -0.762
H 2.870 -1.714 -0.258
H -0.011 -2.089 0.038
H -0.154 0.148 2.387
H -1.184 -0.702 1.236
H -0.148 2.135 0.932
H -2.514 2.817 1.356
H -1.856 1.933 2.734
H -2.955 1.130 1.610
H -1.730 2.273 -0.998
H -2.131 0.570 -0.781
H -0.496 1.043 -1.261

Harmonic vibrations (cm^-1): 27, 52, 82, 95, 166, 220, 232, 259, 300, 314, 363, 391, 416, 431, 463, 646, 721, 798, 848, 887, 918, 934, 943, 981, 988, 1085, 1116, 1138, 1158, 1185, 1202, 1233, 1278, 1323, 1344, 1377, 1390, 1399, 1408, 1417, 1422, 1476, 1484, 1493, 1499, 1502, 1511, 1512, 1516, 1555, 1740, 3022, 3025, 3027, 3042, 3057, 3068, 3085, 3094, 3103, 3111, 3111, 3113, 3125, 3138, 3666
Zero-point energy: 568 kJ/mol
Entropy at 298.15 K (vibrations below 60 cm^-1 counted as 60): 435.2 J/(mol K)
Rotational constants (GHz): 3.242, 0.807, 0.754